Computed enthalpies of isomers of C8H14O3 (isolated molecules, 298.15 K, ±0.2 kcal/mol)

isomer: ΔH relative to the lowest isomer listed (kcal/mol)
C=C[C@H](OC)O/C=C/CCO: 0.8
C=C[C@H](OC)O/C=C\CCO: 0.0